## Calculated bond dissociation enthalpy by substituent (gas phase, 298.15 K, from a machine-learned potential, ±0.019 eV)

{"substituent": "vinyl", "molecule": "C=CCNC(=O)NCCl", "product": "[CH2]C=C + [NH]C(=O)NCCl", "bond_dissociation_enthalpy_ev": 3.358}
{"substituent": "ethynyl", "molecule": "C#CCNC(=O)NCCl", "product": "C#C[CH2] + [NH]C(=O)NCCl", "bond_dissociation_enthalpy_ev": 3.412}
{"substituent": "cyano", "molecule": "N#CCNC(=O)NCCl", "product": "[CH2]C#N + [NH]C(=O)NCCl", "bond_dissociation_enthalpy_ev": 3.520}
{"substituent": "formyl", "molecule": "O=CCNC(=O)NCCl", "product": "[CH2]C=O + [NH]C(=O)NCCl", "bond_dissociation_enthalpy_ev": 3.739}
{"substituent": "mercapto", "molecule": "O=C(NCS)NCCl", "product": "[NH]C(=O)NCCl + [CH2]S", "bond_dissociation_enthalpy_ev": 3.776}
{"substituent": "acetyl", "molecule": "CC(=O)CNC(=O)NCCl", "product": "[CH2]C(C)=O + [NH]C(=O)NCCl", "bond_dissociation_enthalpy_ev": 3.825}
{"substituent": "amino", "molecule": "NCNC(=O)NCCl", "product": "[CH2]N + [NH]C(=O)NCCl", "bond_dissociation_enthalpy_ev": 3.842}
{"substituent": "methoxycarbonyl", "molecule": "COC(=O)CNC(=O)NCCl", "product": "[CH2]C(=O)OC + [NH]C(=O)NCCl", "bond_dissociation_enthalpy_ev": 3.857}
{"substituent": "cyclopropyl", "molecule": "O=C(NCCl)NCC1CC1", "product": "[NH]C(=O)NCCl + [CH2]C1CC1", "bond_dissociation_enthalpy_ev": 3.908}
{"substituent": "carbamoyl", "molecule": "NC(=O)CNC(=O)NCCl", "product": "[CH2]C(N)=O + [NH]C(=O)NCCl", "bond_dissociation_enthalpy_ev": 3.921}
{"substituent": "H", "molecule": "CNC(=O)NCCl", "product": "[CH3] + [NH]C(=O)NCCl", "bond_dissociation_enthalpy_ev": 3.947}
{"substituent": "chloro", "molecule": "O=C(NCCl)NCCl", "product": "[NH]C(=O)NCCl + [CH2]Cl", "bond_dissociation_enthalpy_ev": 3.970}
{"substituent": "bromo", "molecule": "O=C(NCCl)NCBr", "product": "[NH]C(=O)NCCl + [CH2]Br", "bond_dissociation_enthalpy_ev": 3.998}
{"substituent": "ethyl", "molecule": "CCCNC(=O)NCCl", "product": "[CH2]CC + [NH]C(=O)NCCl", "bond_dissociation_enthalpy_ev": 4.023}
{"substituent": "methoxy", "molecule": "COCNC(=O)NCCl", "product": "[CH2]OC + [NH]C(=O)NCCl", "bond_dissociation_enthalpy_ev": 4.039}
{"substituent": "isopropyl", "molecule": "CC(C)CNC(=O)NCCl", "product": "[CH2]C(C)C + [NH]C(=O)NCCl", "bond_dissociation_enthalpy_ev": 4.050}
{"substituent": "tert-butyl", "molecule": "CC(C)(C)CNC(=O)NCCl", "product": "[CH2]C(C)(C)C + [NH]C(=O)NCCl", "bond_dissociation_enthalpy_ev": 4.073}
{"substituent": "hydroxymethyl", "molecule": "O=C(NCCl)NCCO", "product": "[NH]C(=O)NCCl + [CH2]CO", "bond_dissociation_enthalpy_ev": 4.093}
{"substituent": "methylsulfonyl", "molecule": "CS(=O)(=O)CNC(=O)NCCl", "product": "[CH2]S(C)(=O)=O + [NH]C(=O)NCCl", "bond_dissociation_enthalpy_ev": 4.182}
{"substituent": "fluoro", "molecule": "O=C(NCF)NCCl", "product": "[NH]C(=O)NCCl + [CH2]F", "bond_dissociation_enthalpy_ev": 4.245}

{"substituent": "carboxymethyl", "molecule": "O=C(O)CCC(O)F", "product": "O=C(O)CC[CH]O + [F]", "bond_dissociation_enthalpy_ev": 5.088}
{"substituent": "carbamoyl", "molecule": "NC(=O)CC(O)F", "product": "NC(=O)C[CH]O + [F]", "bond_dissociation_enthalpy_ev": 5.092}
{"substituent": "fluoromethyl", "molecule": "OC(F)CCF", "product": "O[CH]CCF + [F]", "bond_dissociation_enthalpy_ev": 5.105}
{"substituent": "aminomethyl", "molecule": "NCCC(O)F", "product": "NCC[CH]O + [F]", "bond_dissociation_enthalpy_ev": 5.114}
{"substituent": "allyl", "molecule": "C=CCCC(O)F", "product": "C=CCC[CH]O + [F]", "bond_dissociation_enthalpy_ev": 5.133}
{"substituent": "benzyl", "molecule": "OC(F)CCc1ccccc1", "product": "O[CH]CCc1ccccc1 + [F]", "bond_dissociation_enthalpy_ev": 5.135}
{"substituent": "H", "molecule": "CC(O)F", "product": "C[CH]O + [F]", "bond_dissociation_enthalpy_ev": 5.159}

{"substituent": "dimethylamino", "molecule": "COOCN(C)C", "product": "[CH3] + CN(C)CO[O]", "bond_dissociation_enthalpy_ev": 2.865}
{"substituent": "methyl", "molecule": "CCOOC", "product": "CCO[O] + [CH3]", "bond_dissociation_enthalpy_ev": 2.869}
{"substituent": "2-hydroxyethyl", "molecule": "COOCCCO", "product": "[CH3] + [O]OCCCO", "bond_dissociation_enthalpy_ev": 2.874}
{"substituent": "isopropyl", "molecule": "COOCC(C)C", "product": "[CH3] + CC(C)CO[O]", "bond_dissociation_enthalpy_ev": 2.876}
{"substituent": "tert-butyl", "molecule": "COOCC(C)(C)C", "product": "[CH3] + CC(C)(C)CO[O]", "bond_dissociation_enthalpy_ev": 2.879}
{"substituent": "amino", "molecule": "COOCN", "product": "[CH3] + NCO[O]", "bond_dissociation_enthalpy_ev": 2.883}
{"substituent": "H", "molecule": "COOC", "product": "[CH3] + CO[O]", "bond_dissociation_enthalpy_ev": 2.887}
{"substituent": "trimethylsilyl", "molecule": "COOC[Si](C)(C)C", "product": "[CH3] + C[Si](C)(C)CO[O]", "bond_dissociation_enthalpy_ev": 2.901}
{"substituent": "propargyl", "molecule": "C#CCCOOC", "product": "C#CCCO[O] + [CH3]", "bond_dissociation_enthalpy_ev": 2.917}
{"substituent": "dihydroxyboryl", "molecule": "COOCB(O)O", "product": "[CH3] + [O]OCB(O)O", "bond_dissociation_enthalpy_ev": 2.928}
{"substituent": "4-methylphenyl", "molecule": "COOCc1ccc(C)cc1", "product": "[CH3] + Cc1ccc(CO[O])cc1", "bond_dissociation_enthalpy_ev": 2.931}
{"substituent": "carboxymethyl", "molecule": "COOCCC(=O)O", "product": "[CH3] + [O]OCCC(=O)O", "bond_dissociation_enthalpy_ev": 2.933}
{"substituent": "4-(trifluoromethyl)phenyl", "molecule": "COOCc1ccc(C(F)(F)F)cc1", "product": "[CH3] + [O]OCc1ccc(C(F)(F)F)cc1", "bond_dissociation_enthalpy_ev": 2.964}
{"substituent": "hydroxy", "molecule": "COOCO", "product": "[CH3] + [O]OCO", "bond_dissociation_enthalpy_ev": 2.969}
{"substituent": "acetyl", "molecule": "COOCC(C)=O", "product": "[CH3] + CC(=O)CO[O]", "bond_dissociation_enthalpy_ev": 2.983}
{"substituent": "formyl", "molecule": "COOCC=O", "product": "[CH3] + [O]OCC=O", "bond_dissociation_enthalpy_ev": 2.983}
{"substituent": "methylsulfinyl", "molecule": "COOCS(C)=O", "product": "[CH3] + CS(=O)CO[O]", "bond_dissociation_enthalpy_ev": 3.016}
{"substituent": "trifluoromethyl", "molecule": "COOCC(F)(F)F", "product": "[CH3] + [O]OCC(F)(F)F", "bond_dissociation_enthalpy_ev": 3.046}
{"substituent": "acetoxy", "molecule": "COOCOC(C)=O", "product": "[CH3] + CC(=O)OCO[O]", "bond_dissociation_enthalpy_ev": 3.055}
{"substituent": "nitro", "molecule": "COOC[N+](=O)[O-]", "product": "[CH3] + [O]OC[N+](=O)[O-]", "bond_dissociation_enthalpy_ev": 3.225}